Isomers, calculated (gas phase, 298.15 K)

C10H13N (±0.9 kJ/mol)

isomer	relative enthalpy (kJ/mol)
N#C[C@H]1C[C@H]1/C=C\C1CCC1	5.7
N#C[C@H]1C[C@@H]1/C=C\C1CCC1	4.3
N#C[C@H]1C[C@@H]1/C=C/C1CCC1	2.5
N#C[C@H]1C[C@H]1/C=C/C1CCC1	0.0

C15H24N2OS2 (±4 kJ/mol)

isomer	relative enthalpy (kJ/mol)
CC[C@H](O)Cn1c(S[C@H]2CCCS2)nc2c1C[C@@H](C)C2	52.0
O=C(NC1CC1)N[C@]12CCCC[C@@H]1[C@H]1SCS[C@H]1CC2	0.0

C5H10O5S2 (±0.9 kJ/mol)

isomer	relative enthalpy (kJ/mol)
C[S@](=O)COC(=O)OC[S@](C)=O	11.0
C[S@@](=O)COC(=O)OC[S@](C)=O	0.0